Computed positions (Å), relaxed molecules. Atoms in no particular order

atom x y z
H1 -1.997 -2.978 1.055
H2 -0.432 -0.164 -1.736
C3 1.407 1.924 -0.898
C4 -0.131 0.374 0.346
H5 0.437 2.408 0.862
C6 -0.417 -0.022 1.660
H7 2.644 1.326 -2.376
H8 1.857 2.906 -0.933
H9 -1.286 -1.500 2.943
C10 -0.555 -0.453 -0.702
H11 1.639 0.120 -1.811
F12 -1.613 -2.409 -1.432
N13 1.753 1.109 -1.965
C14 -1.481 -2.045 0.882
C15 -1.211 -1.634 -0.409
C16 0.571 1.638 0.116
C17 -1.079 -1.213 1.922
H18 -0.108 0.614 2.478

Bonds of each atom but hydrogen, with their lengths:
C3: H8 1.081, N13 1.387, C16 1.345
C4: C6 1.402, C10 1.401, C16 1.464
C6: C4 1.402, C17 1.388, H18 1.081
C10: H2 1.081, C4 1.401, C15 1.382
F12: C15 1.345
N13: C3 1.387, H7 1.005, H11 1.007
C14: H1 1.080, C15 1.381, C17 1.391
C15: C10 1.382, F12 1.345, C14 1.381
C16: C3 1.345, C4 1.464, H5 1.080
C17: C6 1.388, H9 1.081, C14 1.391

Double bond: C3=C16
Aromatic bonds: C4:C6, C4:C10, C6:C17, C10:C15, C14:C15, C14:C17

C3=C16 Z: N13 and C4 on the same side

SMILES: N/C=C\c1cccc(F)c1

Atoms in the order of the SMILES: N13, C3, C16, C4, C6, C17, C14, C15, F12, C10

atom x y z
H1 1.773 -0.239 0.779
H2 1.271 -0.865 2.382
H3 1.064 0.868 2.001
H4 -1.896 0.521 -0.538
H5 0.294 -0.438 -3.633
H6 -0.642 1.635 0.067
O7 -1.494 -0.197 2.048
O8 1.239 0.585 -1.488
C9 -0.837 0.633 -0.312
O10 -0.534 -1.839 0.448
S11 -0.805 -0.350 -2.874
C12 1.066 -0.140 1.598
S13 -0.552 -0.529 1.022
C14 0.056 0.351 -1.501

Bonds of each atom but hydrogen, with their lengths:
O7: S13 1.432
O8: C14 1.206
C9: H4 1.089, H6 1.089, S13 1.792, C14 1.514
O10: S13 1.430
S11: H5 1.339, C14 1.766
C12: H1 1.086, H2 1.087, H3 1.086, S13 1.761
S13: O7 1.432, C9 1.792, O10 1.430, C12 1.761
C14: O8 1.206, C9 1.514, S11 1.766

Double bonds: O7=S13, O8=C14, O10=S13

SMILES: CS(=O)(=O)CC(=O)S

Atoms in the order of the SMILES: C12, S13, O10, O7, C9, C14, O8, S11

atom x y z
C1 0.292 2.099 1.066
C2 0.115 -0.149 0.166
H3 -0.436 2.192 -2.235
C4 -0.224 1.783 -1.258
H5 0.661 -1.919 1.313
C6 0.168 -1.595 0.402
C7 0.000 2.637 -0.181
O8 -0.335 -3.863 -0.193
C9 -0.374 -2.520 -0.396
H10 0.476 2.750 1.909
H11 -0.044 3.708 -0.318
H12 0.165 -4.041 0.609
C13 0.350 0.721 1.235
H14 0.574 0.309 2.210
H15 -0.308 -0.238 -1.944
C16 -0.161 0.407 -1.089
H17 -0.918 -2.280 -1.297

Bonds of each atom but hydrogen, with their lengths:
C1: C7 1.389, H10 1.081, C13 1.390
C2: C6 1.466, C13 1.398, C16 1.400
C4: H3 1.080, C7 1.393, C16 1.388
C6: C2 1.466, H5 1.085, C9 1.336
C7: C1 1.389, C4 1.393, H11 1.081
O8: C9 1.359, H12 0.962
C9: C6 1.336, O8 1.359, H17 1.080
C13: C1 1.390, C2 1.398, H14 1.082
C16: C2 1.400, C4 1.388, H15 1.081

Double bond: C6=C9
Aromatic bonds: C1:C7, C1:C13, C2:C13, C2:C16, C4:C7, C4:C16

C9=C6 E: O8 and C2 on opposite sides

SMILES: O/C=C/c1ccccc1

Atoms in the order of the SMILES: O8, C9, C6, C2, C13, C1, C7, C4, C16

atom x y z
C1 -2.494 -1.062 2.987
H2 1.357 2.622 -2.710
H3 -0.912 -2.344 2.318
H4 2.522 1.810 -1.652
C5 -1.186 0.931 1.539
H6 0.293 3.711 -0.723
C7 1.989 -0.881 -1.101
H8 -0.766 -3.217 -2.459
C9 -2.363 1.226 2.230
H10 0.238 -0.609 1.033
C11 1.231 -3.073 -1.698
C12 -0.226 -1.191 -1.959
C13 -3.010 0.233 2.948
H14 -0.509 1.370 -1.684
C15 0.001 -2.557 -2.080
H16 -3.921 0.470 3.479
H17 -2.749 2.234 2.191
H18 3.185 -2.664 -0.922
C19 -1.323 -1.344 2.300
H20 1.303 1.253 0.760
C21 2.232 -2.244 -1.210
O22 -0.631 1.978 0.860
C23 0.558 1.761 0.140
C24 -0.661 -0.356 1.572
Cl25 1.522 -4.775 -1.829
C26 0.756 -0.334 -1.464
C27 0.471 1.122 -1.274
C28 1.504 2.187 -1.725
H29 1.893 3.569 0.040
H30 2.774 -0.241 -0.717
H31 -3.001 -1.835 3.546
C32 1.114 3.035 -0.495
H33 -1.190 -0.788 -2.240

Bonds of each atom but hydrogen, with their lengths:
C1: C13 1.395, C19 1.387, H31 1.080
C5: C9 1.396, O22 1.366, C24 1.390
C7: C21 1.389, C26 1.397, H30 1.083
C9: C5 1.396, C13 1.386, H17 1.080
C11: C15 1.387, C21 1.388, Cl25 1.732
C12: C15 1.390, C26 1.394, H33 1.082
C13: C1 1.395, C9 1.386, H16 1.081
C15: H8 1.081, C11 1.387, C12 1.390
C19: C1 1.387, H3 1.081, C24 1.394
C21: C7 1.389, C11 1.388, H18 1.081
O22: C5 1.366, C23 1.407
C23: H20 1.094, O22 1.407, C27 1.554, C32 1.528
C24: C5 1.390, H10 1.078, C19 1.394
Cl25: C11 1.732
C26: C7 1.397, C12 1.394, C27 1.496
C27: H14 1.091, C23 1.554, C26 1.496, C28 1.551
C28: H2 1.087, H4 1.088, C27 1.551, C32 1.544
C32: H6 1.088, C23 1.528, C28 1.544, H29 1.085

Aromatic bonds: C1:C13, C1:C19, C5:C9, C5:C24, C7:C21, C7:C26, C9:C13, C11:C15, C11:C21, C12:C15, C12:C26, C19:C24

SMILES: Clc1ccc([C@@H]2CC[C@H]2Oc2ccccc2)cc1

Atoms in the order of the SMILES: Cl25, C11, C21, C7, C26, C27, C28, C32, C23, O22, C5, C24, C19, C1, C13, C9, C12, C15